# Bonds broken and formed (computed, gas phase, 298.15 K, bond dissociation enthalpies in kcal/mol, from a machine-learned potential, ±0.5 kcal/mol)

COC(CC(C)=O)OC + C -> COC(C)(CC(C)=O)OC + [H][H]; broken C-H in COC(CC(C)=O)OC 94.8, C-H in C 104.7; formed C-C in COC(C)(CC(C)=O)OC 86.5, H-H in [H][H] 104.1; ΔH 199.5 - 190.6 = 8.9 kcal/mol

COC(CC1CC1)OC + Cl -> COC(CC1CC1Cl)OC + [H][H]; broken C-H in COC(CC1CC1)OC 108.8, Cl-H in Cl 103.0; formed C-Cl in COC(CC1CC1Cl)OC 91.9, H-H in [H][H] 104.1; ΔH 211.8 - 196.0 = 15.8 kcal/mol

COC(CN(C)C)OC + C -> COC(C)(CN(C)C)OC + [H][H]; broken C-H in COC(CN(C)C)OC 94.6, C-H in C 104.7; formed C-C in COC(C)(CN(C)C)OC 86.5, H-H in [H][H] 104.1; ΔH 199.3 - 190.6 = 8.7 kcal/mol

COC(C[N+](=O)[O-])OC + N -> COC(N)OC + C[N+](=O)[O-]; broken C-C in COC(C[N+](=O)[O-])OC 88.1, N-H in N 107.2; formed C-N in COC(N)OC 91.9, C-H in C[N+](=O)[O-] 101.0; ΔH 195.3 - 192.9 = 2.4 kcal/mol